Calculated conformers (isolated molecules, atoms numbered as in the SMILES, hydrogens last, machine-learned potential, ±0.4 kJ/mol)

**N#C[C@@]1(C(F)F)CC[C@@H](Cc2nn[nH]n2)[C@@H](N)[C@@H]2CNC[C@H]21**

{"conformer": "1", "shape": "C2-C3-C4-F5 -175°; C8-C9-C10-C11 -177°; C9-C10-C11-N12 71°; C9-C16-N17-H33 162°", "relative_energy_kj_per_mol": 0.0}
{"conformer": "2", "shape": "C2-C3-C4-F5 68°; C8-C9-C10-C11 -178°; C9-C10-C11-N12 -93°; C9-C16-N17-H33 161°", "relative_energy_kj_per_mol": 6.8}
{"conformer": "3", "shape": "C2-C3-C4-F5 67°; C8-C9-C10-C11 -178°; C9-C10-C11-N12 65°; C9-C16-N17-H33 -62°", "relative_energy_kj_per_mol": 7.5}
{"conformer": "4", "shape": "C2-C3-C4-F5 -175°; C8-C9-C10-C11 -177°; C9-C10-C11-N12 28°; C9-C16-N17-H33 73°", "relative_energy_kj_per_mol": 7.9}
{"conformer": "5", "shape": "C2-C3-C4-F5 -54°; C8-C9-C10-C11 -69°; C9-C10-C11-N12 98°; C9-C16-N17-H33 167°", "relative_energy_kj_per_mol": 8.5}

**N#C[C@@]1(C(F)F)CC[C@@H](Cc2nn[nH]n2)[C@H](N)[C@@H]2CNC[C@@H]21**

{"conformer": "1", "shape": "C2-C3-C4-F5 -74°; C8-C9-C10-C11 62°; C9-C10-C11-N12 85°; C9-C16-N17-H33 77°; hydrogen bond N17-H···N12 2.21 Å", "relative_energy_kj_per_mol": 0.0}
{"conformer": "2", "shape": "C2-C3-C4-F5 171°; C8-C9-C10-C11 62°; C9-C10-C11-N12 84°; C9-C16-N17-H33 77°; hydrogen bond N17-H···N12 2.20 Å", "relative_energy_kj_per_mol": 2.5}
{"conformer": "3", "shape": "C2-C3-C4-F5 54°; C8-C9-C10-C11 56°; C9-C10-C11-N12 -99°; C9-C16-N17-H33 -168°; hydrogen bond N17-H···N15 2.28 Å", "relative_energy_kj_per_mol": 3.4}
{"conformer": "4", "shape": "C2-C3-C4-F5 173°; C8-C9-C10-C11 -161°; C9-C10-C11-N12 14°; C9-C16-N17-H33 167°", "relative_energy_kj_per_mol": 7.2}
{"conformer": "5", "shape": "C2-C3-C4-F5 54°; C8-C9-C10-C11 57°; C9-C10-C11-N12 -98°; C9-C16-N17-H33 68°; hydrogen bond N17-H···N15 2.28 Å", "relative_energy_kj_per_mol": 8.2}